Electron affinities of radicals (computed, gas phase, 298.15 K, from a machine-learned potential, ±2 kJ/mol)

radical: anion, electron affinity (kJ/mol)
CP(C)C([O])C=CC=O: CP(C)C([O-])C=CC=O, 253.1
[CH2]S(=O)C(=O)C=CCO: [CH2-]S(=O)C(=O)C=CCO, 235.1
CSC(=O)C=CC[O]: CSC(=O)C=CC[O-], 237.2